**Geometry (computed, gas phase, Å, at the energy minimum)**

29
C12H13BO3
C 1.844 0.613 0.229
H 0.731 -2.283 -2.334
O -3.961 -3.923 -1.705
H 0.312 1.521 3.604
C 1.328 4.709 2.990
C 0.705 2.379 3.078
H 2.811 1.097 0.259
O 0.969 0.979 1.210
H 1.412 5.673 3.469
C 1.731 4.546 1.671
H -2.063 -2.326 -0.976
B -3.000 -4.320 -2.585
C 0.251 -1.001 -0.733
O -3.317 -5.331 -3.454
H -0.510 -0.694 -0.025
C 0.808 3.621 3.687
C -1.613 -3.623 -2.564
H 1.912 3.191 0.009
H 2.123 5.387 1.117
C -1.309 -2.643 -1.690
H -0.838 -3.920 -3.267
H -4.767 -4.432 -1.813
C -0.031 -1.973 -1.626
H -2.596 -5.563 -4.039
H 0.488 3.739 4.713
H 2.301 -0.622 -1.365
C 1.530 -0.336 -0.663
C 1.627 3.307 1.044
C 1.123 2.228 1.761

Structure: OB(O)/C=C/C=C/C=C\Oc1ccccc1